Computed conformers (gas phase, atoms numbered as in the SMILES, hydrogens last, ±0.1 kcal/mol):

CN(/C=C\N)CCC(=O)O

| conformer | shape | relative energy (kcal/mol) |
| --- | --- | --- |
| 1 | C1-N2-C3-C4 -85°; C3-C4-N5-H16 -153°; C1-N2-C6-C7 165°; N2-C6-C7-C8 -64°; C6-C7-C8-O9 -147° | 0.00 |
| 2 | C1-N2-C3-C4 -160°; C3-C4-N5-H16 26°; C1-N2-C6-C7 76°; N2-C6-C7-C8 60°; C6-C7-C8-O9 141° | 0.15 |
| 3 | C1-N2-C3-C4 161°; C3-C4-N5-H16 -153°; C1-N2-C6-C7 -71°; N2-C6-C7-C8 -56°; C6-C7-C8-O9 -41°; hydrogen bond N5-H···O9 2.13 Å | 0.34 |
| 4 | C1-N2-C3-C4 89°; C3-C4-N5-H16 149°; C1-N2-C6-C7 -168°; N2-C6-C7-C8 180°; C6-C7-C8-O9 0° | 1.39 |
| 5 | C1-N2-C3-C4 -84°; C3-C4-N5-H16 -150°; C1-N2-C6-C7 68°; N2-C6-C7-C8 172°; C6-C7-C8-O9 0° | 2.60 |

CC(=O)NCC(=O)C#N

| conformer | shape | relative energy (kcal/mol) |
| --- | --- | --- |
| 1 | C1-C2-N4-C5 180°; C2-N4-C5-C6 -178°; N4-C5-C6-O7 0° | 0.00 |
| 2 | C1-C2-N4-C5 -179°; C2-N4-C5-C6 57°; N4-C5-C6-O7 -156° | 0.17 |
| 3 | C1-C2-N4-C5 -170°; C2-N4-C5-C6 74°; N4-C5-C6-O7 8° | 0.19 |
| 4 | C1-C2-N4-C5 -180°; C2-N4-C5-C6 59°; N4-C5-C6-O7 -157° | 0.26 |
| 5 | C1-C2-N4-C5 0°; C2-N4-C5-C6 179°; N4-C5-C6-O7 0° | 4.21 |

N=C(CF)Cc1cccs1

| conformer | shape | relative energy (kcal/mol) |
| --- | --- | --- |
| 1 | N1-C2-C3-F4 -4°; N1-C2-C5-C6 -126°; C2-C5-C6-C7 -113° | 0.00 |
| 2 | N1-C2-C3-F4 -1°; N1-C2-C5-C6 111°; C2-C5-C6-C7 -60° | 0.21 |
| 3 | N1-C2-C3-F4 -140°; N1-C2-C5-C6 -118°; C2-C5-C6-C7 -103° | 1.68 |
| 4 | N1-C2-C3-F4 -139°; N1-C2-C5-C6 -113°; C2-C5-C6-C7 68° | 2.13 |

C=C[C@H](N/C=C/C)c1ccc(N)cc1

| conformer | shape | relative energy (kcal/mol) |
| --- | --- | --- |
| 1 | C1-C2-C3-N4 125°; C2-C3-N4-C5 172°; C3-N4-C5-C6 -10°; C2-C3-C8-C9 93°; C10-C11-N12-H27 -27° | 0.00 |
| 2 | C1-C2-C3-N4 -120°; C2-C3-N4-C5 174°; C3-N4-C5-C6 -141°; C2-C3-C8-C9 -95°; C10-C11-N12-H27 -156° | 0.25 |
| 3 | C1-C2-C3-N4 14°; C2-C3-N4-C5 165°; C3-N4-C5-C6 15°; C2-C3-C8-C9 88°; C10-C11-N12-H27 -156° | 0.31 |
| 4 | C1-C2-C3-N4 -132°; C2-C3-N4-C5 80°; C3-N4-C5-C6 -14°; C2-C3-C8-C9 -111°; C10-C11-N12-H27 156° | 0.32 |
| 5 | C1-C2-C3-N4 -123°; C2-C3-N4-C5 67°; C3-N4-C5-C6 142°; C2-C3-C8-C9 -102°; C10-C11-N12-H27 27° | 0.35 |

O=C(O)[C@H](N[N+](=O)[O-])C(F)F

| conformer | shape | relative energy (kcal/mol) |
| --- | --- | --- |
| 1 | O1-C2-O3-H12 0°; O1-C2-C4-N5 6°; C2-C4-N5-N6 66°; C4-N5-N6-O7 -159°; C2-C4-C9-F10 -175° | 0.00 |
| 2 | O1-C2-O3-H12 2°; O1-C2-C4-N5 -176°; C2-C4-N5-N6 65°; C4-N5-N6-O7 24°; C2-C4-C9-F10 72° | 0.37 |
| 3 | O1-C2-O3-H12 2°; O1-C2-C4-N5 24°; C2-C4-N5-N6 178°; C4-N5-N6-O7 162°; C2-C4-C9-F10 54° | 1.35 |
| 4 | O1-C2-O3-H12 1°; O1-C2-C4-N5 6°; C2-C4-N5-N6 155°; C4-N5-N6-O7 156°; C2-C4-C9-F10 176° | 1.54 |
| 5 | O1-C2-O3-H12 1°; O1-C2-C4-N5 -34°; C2-C4-N5-N6 -51°; C4-N5-N6-O7 159°; C2-C4-C9-F10 168° | 1.92 |